# Computed geometry (isolated molecules, Å, at the energy minimum)

51
C20H27NO2S
H -1.461 -2.918 -7.109
H -2.376 -2.518 0.744
C -1.628 -0.884 1.933
C 0.628 1.775 -1.040
H -2.972 0.737 2.472
H 3.903 -0.113 4.132
H 1.504 -0.519 4.622
H 2.311 0.561 1.006
H -0.529 0.321 3.278
H 3.661 -0.620 2.398
C 3.232 -0.181 3.289
H 2.051 2.236 1.400
C -0.041 0.251 -2.960
C -2.075 -1.677 3.173
N -0.803 -1.583 -5.992
C -0.304 -0.151 2.315
C -2.778 0.079 1.625
C 1.775 1.226 1.690
H 0.531 -0.205 -0.302
H 1.555 2.696 -5.477
C 1.106 2.011 -4.772
H 1.604 3.200 -3.041
H -0.496 -0.446 -2.268
C -0.082 -0.040 -4.322
C 0.255 1.027 1.430
C 1.139 2.299 -3.412
C -0.738 -1.275 -4.755
H -1.408 -2.505 3.407
H -2.136 -1.029 4.048
H -1.173 -1.931 -4.004
S -0.657 2.528 1.969
C 0.566 1.419 -2.495
C 1.783 -0.431 3.580
H 2.230 1.742 3.802
H 0.469 0.620 -6.285
C 0.500 0.850 -5.230
H 1.381 -1.390 1.689
H -2.599 0.713 0.761
C 0.857 -1.123 2.610
H 0.492 -2.055 3.035
H 0.029 3.388 1.208
H -1.374 -1.420 -0.185
O -1.472 -2.798 -6.157
H -0.989 0.656 -0.311
H -3.685 -0.500 1.434
C 2.221 0.923 3.098
C 0.067 0.758 -0.064
H -3.066 -2.098 2.999
O 1.098 2.842 -0.701
C -1.482 -1.894 0.788
H -0.628 -2.554 0.942
SMILES: CC(C)(C)[C@H]1C[C@H]2C[C@H]2C[C@@]1(S)CC(=O)c1cccc(/C=N/O)c1

28
C11H15NO
C -0.279 -1.008 -0.022
H 0.449 -3.821 -1.783
C -0.469 -2.215 -0.699
C -3.170 2.678 0.571
C 1.893 -2.376 -1.130
C 3.509 -0.650 -0.272
H -2.786 1.584 -0.976
H -2.383 -0.873 0.484
C 0.610 -2.894 -1.252
H -0.571 1.508 1.091
C -1.452 -0.314 0.525
H -2.381 3.433 0.481
C -1.481 0.917 1.052
H 3.265 1.154 -1.194
H 4.471 1.144 -0.104
C 1.021 -0.508 0.104
N 3.534 0.810 -0.281
O -3.508 2.156 -0.700
C 2.107 -1.181 -0.443
H 3.896 -0.976 0.696
H -1.469 -2.614 -0.801
H 4.145 -1.108 -1.037
H -2.563 2.030 2.519
H -4.065 3.172 0.943
H 2.733 -2.900 -1.568
H 1.208 0.417 0.632
H -3.534 0.852 1.629
C -2.729 1.583 1.536
SMILES: NCc1cccc(/C=C/CCO)c1

27
C7H15NO3S
H 0.449 -2.074 1.317
O -1.240 -3.411 0.258
C 1.356 3.077 0.388
H -1.107 0.833 -0.349
O 1.154 1.735 0.770
H -3.193 -0.518 0.344
H -3.744 -2.165 0.744
H 2.670 1.119 -0.476
C 0.767 0.676 -1.393
H 0.813 3.334 -0.524
H -2.475 -1.396 1.734
S -1.684 -2.196 -0.343
C 1.756 -0.537 0.551
O -2.234 -2.181 -1.660
H 0.644 1.643 -1.881
C 1.668 0.799 -0.167
N -0.416 -1.166 -0.340
H 2.335 -0.415 1.466
C -2.894 -1.487 0.735
H 2.419 3.283 0.233
H -0.110 -0.412 1.614
H -1.209 -0.038 -1.896
H 1.239 0.004 -2.112
C 0.376 -1.078 0.891
H 0.988 3.699 1.200
C -0.597 0.124 -1.013
H 2.271 -1.253 -0.092
SMILES: COC1CCN(S(C)(=O)=O)CC1

22
C9H10N2O
C 1.673 -2.178 0.674
H 1.571 2.106 -0.459
C -2.484 0.415 0.356
H -0.225 2.712 1.951
N -2.686 -0.006 -0.820
C 0.397 -0.400 -0.293
H -3.641 -0.335 -0.907
N 1.637 -2.911 -0.444
C 0.719 2.015 0.204
H -0.198 -0.795 -2.319
C 0.615 2.793 1.278
C -0.261 0.958 -0.202
H 2.208 -2.613 1.508
H -0.694 1.201 -1.174
O -1.316 0.929 0.771
C 1.080 -0.929 0.798
C 0.345 -1.154 -1.456
H -3.200 0.428 1.174
H 1.374 3.529 1.495
C 0.980 -2.391 -1.482
H 0.955 -2.997 -2.379
H 1.152 -0.377 1.725
SMILES: C=C[C@H](OC=N)c1ccncc1